# Electron affinities of radicals, calculated (gas phase, 298.15 K, machine-learned potential, ±2 kJ/mol)

{"radical": "COOCC(=O)[N]CNC(C)=O", "anion": "COOCC(=O)[N-]CNC(C)=O", "electron_affinity_kj_per_mol": 310.2}
{"radical": "COOCC(=O)NC[N]C(C)=O", "anion": "COOCC(=O)NC[N-]C(C)=O", "electron_affinity_kj_per_mol": 314.0}
{"radical": "[CH2]C(=O)NCNC(=O)COOC", "anion": "[CH2-]C(=O)NCNC(=O)COOC", "electron_affinity_kj_per_mol": 188.0}